Electron affinities of radicals, calculated (gas phase, 298.15 K, ±0.4 kcal/mol):

radical	anion	electron affinity (kcal/mol)
CB(C)CB([O])O	CB(C)CB([O-])O	73.1